Bond lengths and angles (calculated, gas phase, atoms numbered as in the SMILES, hydrogens last):

COC(=O)c1cc(C(C)=O)ccc1C(=O)O:

bond	length (Å)
C1-O2	1.433
O2-C3	1.336
C3=O4	1.204
C3-C5	1.494
C5:C6	1.390
C6:C7	1.393
C7-C8	1.499
C8-C9	1.506
C8=O10	1.213
C7:C11	1.395
C11:C12	1.385
C12:C13	1.396
C13-C14	1.488
C14=O15	1.203
C14-O16	1.347
C13:C5	1.397
C1-H17	1.087
C1-H18	1.086
C1-H19	1.083
C6-H20	1.081
C9-H21	1.090
C9-H22	1.085
C9-H23	1.090
C11-H24	1.080
C12-H25	1.079
O16-H26	0.965

angle	value (degrees)
C1-O2-C3	114.2
O2-C3-O4	124.6
O2-C3-C5	111.5
O4-C3-C5	123.7
C3-C5-C6	117.1
C3-C5-C13	123.2
C6-C5-C13	119.7
C5-C6-C7	120.6
C6-C7-C8	122.0
C6-C7-C11	119.4
C8-C7-C11	118.5
C7-C8-C9	118.5
C7-C8-O10	120.0
C9-C8-O10	121.4

COC(=O)c1cc(C(N)(F)F)ccc1C:

bond	length (Å)
C1-O2	1.430
O2-C3	1.344
C3=O4	1.207
C3-C5	1.489
C5:C6	1.399
C6:C7	1.385
C7-C8	1.505
C8-N9	1.408
C8-F10	1.376
C8-F11	1.362
C7:C12	1.392
C12:C13	1.385
C13:C14	1.397
C14-C15	1.502
C14:C5	1.406
C1-H16	1.084
C1-H17	1.087
C1-H18	1.087
C6-H19	1.077
N9-H20	1.011
N9-H21	1.009
C12-H22	1.081
C13-H23	1.081
C15-H24	1.087
C15-H25	1.088
C15-H26	1.088

angle	value (degrees)
C1-O2-C3	114.3
O2-C3-O4	122.4
O2-C3-C5	112.2
O4-C3-C5	125.4
C3-C5-C6	118.8
C3-C5-C14	120.8
C6-C5-C14	120.4
C5-C6-C7	120.7
C6-C7-C8	121.6
C6-C7-C12	119.5
C8-C7-C12	118.8
C7-C8-N9	112.6
C7-C8-F10	109.7
C7-C8-F11	110.4

COC(=O)c1cc(C(N)=O)cnc1[C@@](C)(CNO)CC(C)(C)C:

bond	length (Å)
C1-O2	1.437
O2-C3	1.335
C3=O4	1.209
C3-C5	1.491
C5:C6	1.392
C6:C7	1.387
C7-C8	1.492
C8-N9	1.367
C8=O10	1.215
C7:C11	1.392
C11:N12	1.326
N12:C13	1.340
C13-C14	1.531
C14-C15	1.527
C14-C16	1.548
C16-N17	1.454
N17-O18	1.434
C14-C19	1.551
C19-C20	1.548
C20-C21	1.532
C20-C22	1.528
C20-C23	1.532
C13:C5	1.404
C1-H24	1.087
C1-H25	1.083
C1-H26	1.086
C6-H27	1.083
N9-H28	1.005
N9-H29	1.003
C11-H30	1.082
C15-H31	1.086
C15-H32	1.089
C15-H33	1.090
C16-H34	1.094
C16-H35	1.093
N17-H36	1.013
O18-H37	0.966
C19-H38	1.090
C19-H39	1.095
C21-H40	1.091
C21-H41	1.091
C21-H42	1.091
C22-H43	1.090
C22-H44	1.091
C22-H45	1.092
C23-H46	1.087
C23-H47	1.091
C23-H48	1.091

angle	value (degrees)
C1-O2-C3	114.4
O2-C3-O4	123.4
O2-C3-C5	112.4
O4-C3-C5	124.0
C3-C5-C6	115.3
C3-C5-C13	125.3
C6-C5-C13	119.2
C5-C6-C7	119.8
C6-C7-C8	124.2
C6-C7-C11	117.0
C8-C7-C11	118.7
C7-C8-N9	115.8
C7-C8-O10	121.8
N9-C8-O10	122.4